Bond dissociation enthalpies of Brc1ccnc(Cc2ccccc2)n1 (calculated, gas phase, 298.15 K, from a machine-learned potential, ±0.6 kcal/mol):

| bond | radicals formed | bond dissociation enthalpy (kcal/mol) |
| --- | --- | --- |
| C-Br | [Br] + [c]1ccnc(Cc2ccccc2)n1 | 76.8 |
| C-C | Brc1ccn[c]n1 + [CH2]c1ccccc1 | 91.1 |
| C-C | [CH2]c1nccc(Br)n1 + [c]1ccccc1 | 93.3 |
| C-H | Brc1[c]cnc(Cc2ccccc2)n1 + [H] | 115.8 |
| C-H | Brc1c[c]nc(Cc2ccccc2)n1 + [H] | 107.1 |
| C-H | Brc1ccnc([CH]c2ccccc2)n1 + [H] | 82.1 |
| C-H | Brc1ccnc(Cc2[c]cccc2)n1 + [H] | 113.0 |
| C-H | Brc1ccnc(Cc2c[c]ccc2)n1 + [H] | 112.6 |
| C-H | Brc1ccnc(Cc2cc[c]cc2)n1 + [H] | 112.9 |